Calculated conformers (isolated molecules, atoms numbered as in the SMILES, hydrogens last, from a machine-learned potential, ±0.004 eV)

**C[S@@](=O)C=C=Cc1ccc(Cl)cc1**

conformer: shape | energy above the lowest (eV)
1: C1-S2-C4-C5 123°; C5-C6-C7-C8 -3° | 0.000
2: C1-S2-C4-C5 7°; C5-C6-C7-C8 -179° | 0.008
3: C1-S2-C4-C5 66°; C5-C6-C7-C8 177° | 0.039
4: C1-S2-C4-C5 59°; C5-C6-C7-C8 -4° | 0.056

**CN(C)c1cc(S)ccc1C(F)(F)F**

1: C1-N2-C4-C5 85°; C5-C6-S7-H22 -175°; C9-C10-C11-F12 116° | 0.000
2: C1-N2-C4-C5 -86°; C5-C6-S7-H22 -1°; C9-C10-C11-F12 123° | 0.004
3: C1-N2-C4-C5 -140°; C5-C6-S7-H22 174°; C9-C10-C11-F12 103° | 0.122
4: C1-N2-C4-C5 78°; C5-C6-S7-H22 -1°; C9-C10-C11-F12 -136° | 0.122

**CC(=O)c1[nH]c(C#CC(F)(F)F)c(C#N)c1[C@@H](Br)SCP(C)C**

1: C1-C2-C4-N5 178°; C13-C16-C17-Br18 -66°; C16-C17-S19-C20 171°; C17-S19-C20-P21 -67°; S19-C20-P21-C22 -78° | 0.000
2: C1-C2-C4-N5 -175°; C13-C16-C17-Br18 117°; C16-C17-S19-C20 169°; C17-S19-C20-P21 175°; S19-C20-P21-C22 -53° | 0.067
3: C1-C2-C4-N5 -177°; C13-C16-C17-Br18 -43°; C16-C17-S19-C20 -59°; C17-S19-C20-P21 -169°; S19-C20-P21-C22 79° | 0.109
4: C1-C2-C4-N5 -175°; C13-C16-C17-Br18 117°; C16-C17-S19-C20 57°; C17-S19-C20-P21 -167°; S19-C20-P21-C22 -47° | 0.128
5: C1-C2-C4-N5 -177°; C13-C16-C17-Br18 -43°; C16-C17-S19-C20 -59°; C17-S19-C20-P21 -175°; S19-C20-P21-C22 -176° | 0.132

**NC(=O)c1cc[nH]c1**

1: H9-N1-C2-O3 165°; N1-C2-C4-C5 -1° | 0.000
2: H9-N1-C2-O3 11°; N1-C2-C4-C5 169° | 0.039

**N#CCc1cccnc1[C@@H]1CO1**

1: C2-C3-C4-C5 -8°; N8-C9-C10-C11 -59° | 0.000
2: C2-C3-C4-C5 101°; N8-C9-C10-C11 -113° | 0.002
3: C2-C3-C4-C5 -112°; N8-C9-C10-C11 -55° | 0.023

**CP(C)[C@@H]1C[N@@]1CCl**

1: C1-P2-C4-C5 133°; C5-N6-C7-Cl8 36° | 0.000
2: C1-P2-C4-C5 -105°; C5-N6-C7-Cl8 37° | 0.014
3: C1-P2-C4-C5 19°; C5-N6-C7-Cl8 36° | 0.040
4: C1-P2-C4-C5 33°; C5-N6-C7-Cl8 153° | 0.093
5: C1-P2-C4-C5 -108°; C5-N6-C7-Cl8 151° | 0.116